Computed reaction thermochemistry (isolated molecules, 298.15 K, ±3 kJ/mol):

reaction,type,heat of reaction (kJ/mol),Gibbs energy of reaction (kJ/mol)
CSC1CCC(C(=O)O)CC1 + CN ⇌ CNC(=O)C1CCC(SC)CC1 + O,condensation of the acid with methylamine,-24,-21
COC1CCC(C(F)(F)F)C1 + ClCl ⇌ COC1CC(C(F)(F)F)CC1Cl + Cl,chlorination of a saturated carbon,-127,-123
CC(=O)NC12CCCCC1CCN(C)CC2 + ClCl ⇌ CC(=O)NC12CCN(C)CCC1CCCC2Cl + Cl,chlorination of a saturated carbon,-100,-95
C=CC(=C)COC + [H][H] ⇌ C=C(CC)COC,hydrogenation of the C=C bond,-114,-79
CCc1cocc1SC + O[N+](=O)[O-] ⇌ CCc1c(SC)coc1[N+](=O)[O-] + O,nitration of the aromatic ring with nitric acid,-111,-105
C#Cc1ccc2c(S)c[nH]c2c1 + O[N+](=O)[O-] ⇌ C#Cc1cc([N+](=O)[O-])c2c(S)c[nH]c2c1 + O,nitration of the aromatic ring with nitric acid,-108,-101